Geometry, calculated (isolated molecules, Å, at the energy minimum)

21
C8H10N2O
C 0.87 -1.03 0.71
C 1.70 -0.02 0.30
O -1.26 -1.78 1.06
C -0.12 1.30 -0.14
H -0.71 -3.44 2.14
H 1.73 -3.03 0.73
H -0.02 2.26 -2.71
N -1.03 0.37 0.24
H -1.36 3.40 -2.56
H 2.78 -0.11 0.31
C -0.67 2.59 -0.67
H -1.59 2.82 -0.14
C -0.95 2.47 -2.17
H -1.65 1.67 -2.37
H 0.06 3.37 -0.48
H -0.54 -3.58 0.38
C 1.05 -2.40 1.30
H 1.41 -2.34 2.33
N 1.21 1.16 -0.14
C -0.40 -2.93 1.23
C -0.50 -0.76 0.64
SMILES: CCc1ncc2c(n1)OCC2